Reaction energies (calculated, isolated molecules, 298.15 K, ±0.7 kcal/mol):

reaction	type	heat of reaction (kcal/mol)
OC1CC1C=Cc1ccco1 → O=C1CC1C=Cc1ccco1 + [H][H] (hydrogen)	loss of hydrogen from the alcohol	29.1
CC(=O)c1ccc(Cl)nc1 + NO (hydroxylamine) → CC(=NO)c1ccc(Cl)nc1 + O (water)	oxime formation	-10.5
CSc1ccnc(C(=O)O)n1 + O[N+](=O)[O-] (nitric acid) → CSc1cc([N+](=O)[O-])nc(C(=O)O)n1 + O (water)	nitration of the aromatic ring with nitric acid	-25.0
CC(C)(C)COc1cccc(F)c1 + ClCl (chlorine) → CC(C)(C)COc1cc(F)cc(Cl)c1 + Cl (hydrogen chloride)	chlorination of the aromatic ring	-28.7
N#Cc1ccc(C2C=CC3=CC=CC32)cc1 + Br (hydrogen bromide) → N#Cc1ccc(C2C=CC3=CCC(Br)C32)cc1	addition of hydrogen bromide to the C=C bond	-16.6
C#CCCC(=O)SCCOC + C (methane) → C#CC (propyne) + CCC(=O)SCCOC	exchange of groups with methane	1.7
CC(=O)N1CC(Cc2ccccc2)CC1=O + ClCl (chlorine) → O=C(CCl)N1CC(Cc2ccccc2)CC1=O + Cl (hydrogen chloride)	chlorination of a saturated carbon	-23.8
C=CC(OC(F)(F)F)SC=CCOC + BrBr (bromine) → COCC=CSC(OC(F)(F)F)C(Br)CBr	addition of bromine to the C=C bond	-27.0
Nc1ccc(-c2ccc(-c3ccco3)o2)cc1 + ClCl (chlorine) → Nc1ccc(-c2ccc(-c3occc3Cl)o2)cc1 + Cl (hydrogen chloride)	chlorination of the aromatic ring	-25.6
OCc1cnc(Br)nc1 + ClCl (chlorine) → OCc1cnc(Br)nc1Cl + Cl (hydrogen chloride)	chlorination of the aromatic ring	-31.2
CC(C)c1cocc1C(=O)O + C (methane) → CCC (propane) + Cc1cocc1C(=O)O	exchange of groups with methane	3.9
COC(=O)CC(C)CN + ClCl (chlorine) → COC(=O)CC(C)C(N)Cl + Cl (hydrogen chloride)	chlorination of a saturated carbon	-35.9